Conformers, calculated (isolated molecules, atoms numbered as in the SMILES, hydrogens last, machine-learned potential, ±0.1 kcal/mol)

CC(=O)C[C@@H](N)C[C@H]1CO1:

conformer,shape,energy above the lowest (kcal/mol)
1,C1-C2-C4-C5 -159°; C2-C4-C5-N6 -70°; C4-C5-N6-H17 66°; C4-C5-C7-C8 55°; C5-C7-C8-C9 -146°; hydrogen bond N6-H···O3 2.27 Å,0.00
2,C1-C2-C4-C5 180°; C2-C4-C5-N6 65°; C4-C5-N6-H17 -64°; C4-C5-C7-C8 176°; C5-C7-C8-C9 -139°; hydrogen bond N6-H···O3 2.25 Å,1.06
3,C1-C2-C4-C5 160°; C2-C4-C5-N6 154°; C4-C5-N6-H17 -176°; C4-C5-C7-C8 55°; C5-C7-C8-C9 -148°,1.20
4,C1-C2-C4-C5 -179°; C2-C4-C5-N6 66°; C4-C5-N6-H17 177°; C4-C5-C7-C8 -59°; C5-C7-C8-C9 99°,1.42
5,C1-C2-C4-C5 -171°; C2-C4-C5-N6 62°; C4-C5-N6-H17 -71°; C4-C5-C7-C8 64°; C5-C7-C8-C9 87°,1.83

CC(=O)C[C@@H](N)CCc1ccccc1:

conformer,shape,energy above the lowest (kcal/mol)
1,C1-C2-C4-C5 -176°; C2-C4-C5-N6 64°; C4-C5-N6-H21 178°; C4-C5-C7-C8 177°; C5-C7-C8-C9 -174°; hydrogen bond N6-H···O3 2.28 Å,0.00
2,C1-C2-C4-C5 -165°; C2-C4-C5-N6 -65°; C4-C5-N6-H21 -60°; C4-C5-C7-C8 57°; C5-C7-C8-C9 -81°; hydrogen bond N6-H···O3 2.30 Å,0.52
3,C1-C2-C4-C5 -176°; C2-C4-C5-N6 63°; C4-C5-N6-H21 57°; C4-C5-C7-C8 171°; C5-C7-C8-C9 178°,0.69
4,C1-C2-C4-C5 171°; C2-C4-C5-N6 172°; C4-C5-N6-H21 -174°; C4-C5-C7-C8 -180°; C5-C7-C8-C9 -53°,1.41
5,C1-C2-C4-C5 167°; C2-C4-C5-N6 170°; C4-C5-N6-H21 -60°; C4-C5-C7-C8 176°; C5-C7-C8-C9 -176°,1.62

CC(=O)C[C@@H](N)CS:

conformer,shape,energy above the lowest (kcal/mol)
1,C1-C2-C4-C5 -178°; C2-C4-C5-N6 66°; C4-C5-N6-H15 -179°; C4-C5-C7-S8 180°; C5-C7-S8-H19 81°; hydrogen bond N6-H···O3 2.30 Å,0.00
2,C1-C2-C4-C5 -179°; C2-C4-C5-N6 63°; C4-C5-N6-H15 53°; C4-C5-C7-S8 -67°; C5-C7-S8-H19 -77°,0.40
3,C1-C2-C4-C5 -176°; C2-C4-C5-N6 64°; C4-C5-N6-H15 177°; C4-C5-C7-S8 66°; C5-C7-S8-H19 -81°; hydrogen bond N6-H···O3 2.27 Å,0.70
4,C1-C2-C4-C5 175°; C2-C4-C5-N6 -59°; C4-C5-N6-H15 -169°; C4-C5-C7-S8 173°; C5-C7-S8-H19 77°; hydrogen bond N6-H···O3 2.30 Å,0.88
5,C1-C2-C4-C5 179°; C2-C4-C5-N6 164°; C4-C5-N6-H15 62°; C4-C5-C7-S8 177°; C5-C7-S8-H19 -71°,1.05

CC(=O)C[C@@H](N)C[S@](C)=O:

conformer,shape,energy above the lowest (kcal/mol)
1,C1-C2-C4-C5 155°; C2-C4-C5-N6 179°; C4-C5-N6-H17 -60°; C4-C5-C7-S8 -56°; C5-C7-S8-C9 -174°,0.00
2,C1-C2-C4-C5 -158°; C2-C4-C5-N6 -71°; C4-C5-N6-H17 65°; C4-C5-C7-S8 52°; C5-C7-S8-C9 55°; hydrogen bond N6-H···O3 2.26 Å,0.20
3,C1-C2-C4-C5 -179°; C2-C4-C5-N6 65°; C4-C5-N6-H17 56°; C4-C5-C7-S8 -65°; C5-C7-S8-C9 -175°,0.68
4,C1-C2-C4-C5 -177°; C2-C4-C5-N6 166°; C4-C5-N6-H17 59°; C4-C5-C7-S8 166°; C5-C7-S8-C9 174°; hydrogen bond N6-H···O10 2.19 Å,0.78

CC(=O)C[C@@H](N)Cl:

conformer,shape,energy above the lowest (kcal/mol)
1,C1-C2-C4-C5 -152°; C2-C4-C5-N6 -61°; C4-C5-N6-H14 56°; hydrogen bond N6-H···O3 2.11 Å,0.00
2,C1-C2-C4-C5 150°; C2-C4-C5-N6 167°; C4-C5-N6-H14 -179°,0.96
3,C1-C2-C4-C5 48°; C2-C4-C5-N6 58°; C4-C5-N6-H14 178°,1.41
4,C1-C2-C4-C5 -45°; C2-C4-C5-N6 180°; C4-C5-N6-H14 57°,1.83
5,C1-C2-C4-C5 -175°; C2-C4-C5-N6 64°; C4-C5-N6-H14 -69°; hydrogen bond N6-H···O3 2.28 Å,3.22

CC(=O)C[C@@H](N)NC(C)=O:

conformer,shape,energy above the lowest (kcal/mol)
1,C1-C2-C4-C5 164°; C2-C4-C5-N6 -64°; C4-C5-N6-H17 -170°; C4-C5-N7-C8 157°; C5-N7-C8-C9 173°; hydrogen bond N7-H···O3 2.22 Å,0.00
2,C1-C2-C4-C5 176°; C2-C4-C5-N6 -63°; C4-C5-N6-H17 -174°; C4-C5-N7-C8 79°; C5-N7-C8-C9 -174°,0.71
3,C1-C2-C4-C5 180°; C2-C4-C5-N6 170°; C4-C5-N6-H17 -174°; C4-C5-N7-C8 -65°; C5-N7-C8-C9 171°; hydrogen bond N6-H···O10 2.26 Å,0.80
4,C1-C2-C4-C5 164°; C2-C4-C5-N6 69°; C4-C5-N6-H17 -56°; C4-C5-N7-C8 75°; C5-N7-C8-C9 -179°; hydrogen bond N6-H···O3 2.21 Å,1.55
5,C1-C2-C4-C5 125°; C2-C4-C5-N6 73°; C4-C5-N6-H17 -163°; C4-C5-N7-C8 75°; C5-N7-C8-C9 -178°; hydrogen bond N6-H···O3 2.16 Å,1.98